Tautomers (computed, isolated molecules, 298.15 K, machine-learned potential, ±0.02 eV)

| tautomer A | tautomer B | ΔH (A to B) (eV) | ΔG (A to B) (eV) |
| --- | --- | --- | --- |
| CCCOC(O)=NCCN | CCCOC(=O)NCCN | -0.847 | -0.830 |
| CSC1=CC(=S)C=C(N)C1 | CSc1cc(N)cc(S)c1 | -0.716 | -0.735 |
| CSC1=CC(=N)C=C(S)C1 | CSc1cc(N)cc(S)c1 | -0.948 | -0.959 |
| CSC1=CC(=S)CC(N)=C1 | CSc1cc(N)cc(S)c1 | -0.845 | -0.852 |
| CSC1=CC(=N)CC(=S)C1 | CSc1cc(N)cc(S)c1 | -1.173 | -1.189 |